## Conformers of C#C/C=C\C=N\CCO, computed (isolated molecules, atoms numbered as in the SMILES, hydrogens last, machine-learned potential, ±0.1 kcal/mol)

conformer,shape,relative energy (kcal/mol)
1,C3-C4-C5-N6 180°; C5-N6-C7-C8 132°; N6-C7-C8-O9 58°; C7-C8-O9-H18 -46°,0.00
2,C3-C4-C5-N6 179°; C5-N6-C7-C8 -111°; N6-C7-C8-O9 71°; C7-C8-O9-H18 -170°,1.89
3,C3-C4-C5-N6 180°; C5-N6-C7-C8 -109°; N6-C7-C8-O9 71°; C7-C8-O9-H18 -165°,1.89